Geometry and vibrations of CC(=O)CC(=O)/C=C/c1ccc([N+](=O)[O-])cc1, C12H11NO4, computed (gas phase, Å, at the energy minimum):

Vibrational wavenumbers, cm⁻¹: 23, 30, 48, 54, 57, 95, 122, 139, 147, 168, 202, 238, 316, 338, 366, 416, 434, 474, 487, 496, 530, 541, 584, 639, 676, 678, 703, 761, 818, 834, 846, 849, 870, 882, 904, 917, 987, 998, 1015, 1033, 1034, 1054, 1122, 1134, 1141, 1201, 1222, 1238, 1272, 1287, 1307, 1330, 1347, 1367, 1384, 1402, 1444, 1471, 1481, 1487, 1535, 1584, 1645, 1650, 1679, 1718, 1772, 3044, 3082, 3115, 3151, 3168, 3169, 3184, 3191, 3203, 3236, 3237
Zero-point energy: 5.753 eV
Entropy at 298.15 K (vibrations below 60 cm^-1 counted as 60): 542.7 J/(mol K)
Rotational constants (GHz): 1.300, 0.170, 0.155

28
C12H11NO4
H -2.099 0.843 -4.088
C 1.675 0.250 1.301
N 3.476 -2.172 3.480
O 3.260 -3.289 3.927
H -2.172 2.278 -0.607
C -2.495 0.252 -1.320
C 0.490 -0.441 1.028
H -1.752 -1.471 -0.264
H 3.584 0.208 2.312
H -0.690 1.840 -4.573
O -3.323 -0.398 -1.929
C -1.597 1.804 -3.978
H -0.322 1.243 -0.055
H -2.292 2.569 -4.326
C 1.276 -2.283 2.388
C -2.387 1.756 -1.536
C 2.443 -1.570 2.628
C -1.558 -0.415 -0.400
C 2.663 -0.310 2.098
C 0.303 -1.713 1.586
H 1.825 1.231 0.873
C -0.504 0.198 0.165
C -1.277 2.063 -2.533
O -0.203 2.482 -2.162
H 1.147 -3.259 2.829
H -3.345 2.077 -1.939
H -0.613 -2.256 1.404
O 4.487 -1.519 3.690